Enthalpies of isomers (calculated, gas phase, 298.15 K):

C4H9FNP (±0.007 eV):

| isomer | relative enthalpy (eV) |
| --- | --- |
| CP(C)[C@@H]1C[N@@]1F | 0.000 |
| CP(C)[C@@H]1C[N@]1F | 0.065 |

C10H9ClN2O (±0.01 eV):

| isomer | relative enthalpy (eV) |
| --- | --- |
| N#CC/C(Cc1ccc(Cl)cc1)=N\O | 0.000 |
| N#CC/C(Cc1ccc(Cl)cc1)=N/O | 0.020 |

C6H9OP (±0.016 eV):

| isomer | relative enthalpy (eV) |
| --- | --- |
| C[P@@H]Cc1ccco1 | 0.000 |
| CC[P@@H]c1ccco1 | 0.113 |
| C#C[P@@H]CCC(C)=O | 1.094 |
| C#CC[P@@H]C[C@H]1CO1 | 2.446 |